Calculated conformers (isolated molecules, atoms numbered as in the SMILES, hydrogens last, ±0.4 kJ/mol):

NC/C=C/C=C/C=C/C1CC1

{"conformer": "1", "shape": "H12-N1-C2-C3 66°; N1-C2-C3-C4 -125°; C3-C4-C5-C6 179°; C5-C6-C7-C8 180°; C7-C8-C9-C10 -17°", "relative_energy_kj_per_mol": 0.0}
{"conformer": "2", "shape": "H12-N1-C2-C3 64°; N1-C2-C3-C4 116°; C3-C4-C5-C6 -179°; C5-C6-C7-C8 -179°; C7-C8-C9-C10 20°", "relative_energy_kj_per_mol": 0.1}
{"conformer": "3", "shape": "H12-N1-C2-C3 -59°; N1-C2-C3-C4 -1°; C3-C4-C5-C6 180°; C5-C6-C7-C8 180°; C7-C8-C9-C10 -88°", "relative_energy_kj_per_mol": 0.4}
{"conformer": "4", "shape": "H12-N1-C2-C3 174°; N1-C2-C3-C4 121°; C3-C4-C5-C6 180°; C5-C6-C7-C8 179°; C7-C8-C9-C10 -92°", "relative_energy_kj_per_mol": 6.9}
{"conformer": "5", "shape": "H12-N1-C2-C3 65°; N1-C2-C3-C4 -126°; C3-C4-C5-C6 27°; C5-C6-C7-C8 -180°; C7-C8-C9-C10 -92°", "relative_energy_kj_per_mol": 12.9}

NC/C=C/C=C/C=C\C1CC1

{"conformer": "1", "shape": "H12-N1-C2-C3 -66°; N1-C2-C3-C4 125°; C3-C4-C5-C6 -180°; C5-C6-C7-C8 179°; C7-C8-C9-C10 145°", "relative_energy_kj_per_mol": 0.0}
{"conformer": "2", "shape": "H12-N1-C2-C3 52°; N1-C2-C3-C4 -116°; C3-C4-C5-C6 -180°; C5-C6-C7-C8 179°; C7-C8-C9-C10 146°", "relative_energy_kj_per_mol": 0.2}
{"conformer": "3", "shape": "H12-N1-C2-C3 65°; N1-C2-C3-C4 117°; C3-C4-C5-C6 179°; C5-C6-C7-C8 -36°; C7-C8-C9-C10 -161°", "relative_energy_kj_per_mol": 5.3}
{"conformer": "4", "shape": "H12-N1-C2-C3 67°; N1-C2-C3-C4 7°; C3-C4-C5-C6 180°; C5-C6-C7-C8 180°; C7-C8-C9-C10 36°", "relative_energy_kj_per_mol": 6.1}
{"conformer": "5", "shape": "H12-N1-C2-C3 -59°; N1-C2-C3-C4 -123°; C3-C4-C5-C6 180°; C5-C6-C7-C8 -179°; C7-C8-C9-C10 -77°", "relative_energy_kj_per_mol": 6.8}

NC/C=C/C=C\C=C/C1CC1

{"conformer": "1", "shape": "H12-N1-C2-C3 -60°; N1-C2-C3-C4 0°; C3-C4-C5-C6 176°; C5-C6-C7-C8 -52°; C7-C8-C9-C10 -151°", "relative_energy_kj_per_mol": 0.0}
{"conformer": "2", "shape": "H12-N1-C2-C3 -65°; N1-C2-C3-C4 125°; C3-C4-C5-C6 176°; C5-C6-C7-C8 -51°; C7-C8-C9-C10 -154°", "relative_energy_kj_per_mol": 1.7}
{"conformer": "3", "shape": "H12-N1-C2-C3 65°; N1-C2-C3-C4 -124°; C3-C4-C5-C6 179°; C5-C6-C7-C8 179°; C7-C8-C9-C10 146°", "relative_energy_kj_per_mol": 1.9}
{"conformer": "4", "shape": "H12-N1-C2-C3 -59°; N1-C2-C3-C4 0°; C3-C4-C5-C6 -180°; C5-C6-C7-C8 -180°; C7-C8-C9-C10 -77°", "relative_energy_kj_per_mol": 2.1}
{"conformer": "5", "shape": "H12-N1-C2-C3 53°; N1-C2-C3-C4 -116°; C3-C4-C5-C6 180°; C5-C6-C7-C8 179°; C7-C8-C9-C10 76°", "relative_energy_kj_per_mol": 2.1}